Computed conformers (isolated molecules, atoms numbered as in the SMILES, hydrogens last, from a machine-learned potential, ±0.1 kcal/mol)

COC(=O)[C@@H]1CC[C@@H]([N+](=O)[O-])C1

| conformer | shape | relative energy (kcal/mol) |
| --- | --- | --- |
| 1 | C1-O2-C3-O4 -2°; O2-C3-C5-C6 -88°; C7-C8-N9-O10 91° | 0.00 |
| 2 | C1-O2-C3-O4 -1°; O2-C3-C5-C6 -85°; C7-C8-N9-O10 55° | 0.04 |
| 3 | C1-O2-C3-O4 1°; O2-C3-C5-C6 -166°; C7-C8-N9-O10 95° | 0.51 |
| 4 | C1-O2-C3-O4 -1°; O2-C3-C5-C6 -104°; C7-C8-N9-O10 67° | 0.64 |
| 5 | C1-O2-C3-O4 -1°; O2-C3-C5-C6 -91°; C7-C8-N9-O10 -109° | 0.70 |

COC(=O)[C@@H]1CC[C@H]([N+](=O)[O-])C1

| conformer | shape | relative energy (kcal/mol) |
| --- | --- | --- |
| 1 | C1-O2-C3-O4 6°; O2-C3-C5-C6 174°; C7-C8-N9-O10 -76° | 0.00 |
| 2 | C1-O2-C3-O4 -1°; O2-C3-C5-C6 -33°; C7-C8-N9-O10 91° | 0.77 |
| 3 | C1-O2-C3-O4 -2°; O2-C3-C5-C6 -79°; C7-C8-N9-O10 135° | 0.79 |
| 4 | C1-O2-C3-O4 0°; O2-C3-C5-C6 -176°; C7-C8-N9-O10 -56° | 1.30 |

CO[C@@H]1CC[C@H](N(C)C)C1

| conformer | shape | relative energy (kcal/mol) |
| --- | --- | --- |
| 1 | C1-O2-C3-C4 -175°; C5-C6-N7-C8 -177° | 0.00 |
| 2 | C1-O2-C3-C4 -71°; C5-C6-N7-C8 62° | 0.02 |
| 3 | C1-O2-C3-C4 -171°; C5-C6-N7-C8 166° | 0.46 |
| 4 | C1-O2-C3-C4 -170°; C5-C6-N7-C8 68° | 0.56 |
| 5 | C1-O2-C3-C4 -71°; C5-C6-N7-C8 -70° | 1.74 |